Conformers (calculated, isolated molecules, atoms numbered as in the SMILES, hydrogens last, ±0.4 kJ/mol):

C[C@H](Nc1ncsn1)c1ncnc(/C(C#N)=N\[C@@H]2C[C@@H](O)C2)n1:

conformer: shape | ΔE (kJ/mol)
- 1: C1-C2-N3-C4 160°; C2-N3-C4-N5 -16°; C1-C2-C9-N10 -98°; N12-C13-C14-C15 18°; C14-N17-C18-C19 175°; hydrogen bond O21-H···N8 2.01 Å | 0.0
- 2: C1-C2-N3-C4 178°; C2-N3-C4-N5 174°; C1-C2-C9-N10 -81°; N12-C13-C14-C15 -8°; C14-N17-C18-C19 -175° | 11.1
- 3: C1-C2-N3-C4 -79°; C2-N3-C4-N5 14°; C1-C2-C9-N10 -20°; N12-C13-C14-C15 -32°; C14-N17-C18-C19 -161° | 15.5
- 4: C1-C2-N3-C4 66°; C2-N3-C4-N5 21°; C1-C2-C9-N10 -80°; N12-C13-C14-C15 -147°; C14-N17-C18-C19 -106° | 21.5

CCCc1ncccc1CO:

- 1: C1-C2-C3-C4 178°; C2-C3-C4-N5 -85°; C8-C9-C10-O11 -108°; C9-C10-O11-H24 51° | 0.0
- 2: C1-C2-C3-C4 -180°; C2-C3-C4-N5 -1°; C8-C9-C10-O11 0°; C9-C10-O11-H24 -180° | 4.2

N[C@]1(Cc2c[nH]cn2)CCC[C@@]2(Nc3cnncn3)CN[C@H]12:

- 1: H23-N1-C2-C3 45°; N1-C2-C3-C4 -63°; C2-C3-C4-C5 -117°; C11-C12-N13-C14 76°; C12-N13-C14-C15 177°; hydrogen bond N1-H···N8 2.20 Å; hydrogen bond N13-H···N1 1.95 Å | 0.0
- 2: H23-N1-C2-C3 72°; N1-C2-C3-C4 68°; C2-C3-C4-C5 121°; C11-C12-N13-C14 74°; C12-N13-C14-C15 5°; N1 on C2 axial; C3 on C2 equatorial; N13 on C12 axial; C20 on C12 equatorial; N21 on C22 equatorial; hydrogen bond N1-H···N8 2.12 Å; hydrogen bond N13-H···N1 1.94 Å | 1.8
- 3: H23-N1-C2-C3 64°; N1-C2-C3-C4 -58°; C2-C3-C4-C5 100°; C11-C12-N13-C14 73°; C12-N13-C14-C15 -173°; N1 on C2 axial; C3 on C2 equatorial; N13 on C12 axial; C20 on C12 equatorial; N21 on C22 equatorial; hydrogen bond N13-H···N1 1.96 Å | 6.1
- 4: H23-N1-C2-C3 56°; N1-C2-C3-C4 -64°; C2-C3-C4-C5 -122°; C11-C12-N13-C14 74°; C12-N13-C14-C15 180°; hydrogen bond N1-H···N8 2.23 Å; hydrogen bond N13-H···N1 1.98 Å | 11.5
- 5: H23-N1-C2-C3 -51°; N1-C2-C3-C4 72°; C2-C3-C4-C5 -85°; C11-C12-N13-C14 75°; C12-N13-C14-C15 178°; hydrogen bond N13-H···N1 2.03 Å | 19.2

CC(C)(C)c1c[nH]c2ccccc12:

conformer: shape; ΔE (kJ/mol)
- 1: C1-C2-C5-C6 -120°; 0.0
- 2: C1-C2-C5-C6 180°; 12.3

c1cc2ccc3c(c2nn1)CCSCC3:

- 1: differs in other angles; 0.0
- 2: differs in other angles; 9.4

CN(c1cc[nH]n1)c1ncc(/C=N/O)cc1Cl:

conformer: shape | ΔE (kJ/mol)
- 1: C1-N2-C3-C4 -67°; C1-N2-C8-N9 -9°; C10-C11-C12-N13 180°; C12-N13-O14-H26 180° | 0.0
- 2: C1-N2-C3-C4 -123°; C1-N2-C8-N9 14°; C10-C11-C12-N13 177°; C12-N13-O14-H26 179° | 1.6
- 3: C1-N2-C3-C4 126°; C1-N2-C8-N9 -16°; C10-C11-C12-N13 -2°; C12-N13-O14-H26 -180° | 5.6